# Computed electron affinities of radicals (isolated molecules, 298.15 K, ±0.02 eV)

radical	anion	electron affinity (eV)
CC(C)C1CC[C](C(N)=O)CC1	CC(C)C1CC[C-](C(N)=O)CC1	1.377
CC(C)C1CCC(C([NH])=O)CC1	CC(C)C1CCC(C([NH-])=O)CC1	2.879